Computed positions (Å) and forces (eV/Å, ±0.009), one bond to hydrogen stretched or pressed. Atoms in the order of the SMILES, hydrogens last

| molecule | bond | relaxed length (Å) | length (Å) | force on H, away from its neighbour (eV/Å) | energy above the relaxed shape (eV) |
| --- | --- | --- | --- | --- | --- |
| C=C/C=C\C=C/CCO | C1–H10 | 1.080 | 0.950 | 6.734 | 0.384 |
| C1=C(c2cccs2)CC1 | C9–H17 | 1.090 | 1.003 | 3.674 | 0.146 |
| [N-]=[N+]=N/C=C/C1CC1 | C7–H12 | 1.079 | 1.402 | -4.726 | 1.037 |

# C=C/C=C\C=C/CCO

{"atoms": ["C", "C", "C", "C", "C", "C", "C", "C", "O", "H", "H", "H", "H", "H", "H", "H", "H", "H", "H", "H", "H"],
 "positions": [[-2.919, 1.361, 2.809], [-1.809, 1.114, 2.1], [-1.841, 0.623, 0.736], [-0.774, 0.352, -0.046], [0.614, 0.49, 0.351], [1.68, 0.264, -0.441], [1.653, -0.195, -1.865], [1.876, -1.703, -1.962], [0.831, -2.435, -1.35], [-2.876, 1.687, 3.7], [-3.9, 1.196, 2.383], [-0.846, 1.294, 2.561], [-2.829, 0.466, 0.319], [-0.968, -0.017, -1.044], [0.812, 0.803, 1.368], [2.664, 0.39, -0.001], [0.706, 0.048, -2.345], [2.444, 0.307, -2.425], [2.844, -1.964, -1.521], [1.888, -2.012, -3.005], [0.745, -2.118, -0.446]],
 "forces": [[-0.297, -2.244, -6.133], [-0.064, -0.03, -0.112], [0.02, 0.011, 0.033], [0.002, -0.005, 0.01], [0.033, -0.006, 0.004], [-0.01, 0.024, 0.019], [-0.013, -0.03, -0.03], [-0.012, 0.005, 0.022], [0.006, 0.011, 0.008], [0.312, 2.305, 6.32], [0.023, -0.031, -0.092], [-0.006, 0.0, 0.009], [-0.005, -0.003, -0.007], [-0.003, -0.001, -0.024], [-0.003, -0.002, -0.012], [0.001, -0.005, 0.0], [0.007, 0.0, 0.006], [0.004, 0.01, -0.002], [0.002, -0.002, 0.006], [-0.002, -0.003, -0.006], [0.003, -0.002, -0.019]]}

# C1=C(c2cccs2)CC1

{"atoms": ["C", "C", "C", "C", "C", "C", "S", "C", "C", "H", "H", "H", "H", "H", "H", "H", "H"],
 "positions": [[0.938, -1.094, -1.486], [0.308, -0.23, -0.665], [-0.09, -0.219, 0.721], [-0.754, 0.786, 1.381], [-1.008, 0.482, 2.744], [-0.532, -0.748, 3.099], [0.224, -1.541, 1.782], [0.114, 0.817, -1.743], [0.846, -0.186, -2.691], [1.356, -2.08, -1.341], [-1.046, 1.705, 0.896], [-1.518, 1.142, 3.429], [-0.586, -1.229, 4.061], [-0.922, 1.023, -2.008], [0.639, 1.758, -1.579], [1.796, 0.173, -3.084], [0.286, -0.528, -3.45]],
 "forces": [[0.025, 0.014, 0.072], [-0.001, -0.03, 0.005], [-0.017, 0.001, 0.02], [0.003, 0.005, -0.019], [-0.003, -0.008, 0.043], [-0.006, 0.009, 0.0], [-0.002, -0.002, 0.0], [0.039, 0.018, 0.007], [1.965, 1.209, 2.605], [0.004, -0.003, 0.002], [-0.003, 0.006, -0.006], [0.011, -0.012, -0.017], [0.004, 0.004, -0.008], [-0.007, 0.003, -0.006], [0.001, 0.001, 0.008], [0.057, 0.037, 0.056], [-2.074, -1.249, -2.763]]}

# [N-]=[N+]=N/C=C/C1CC1

{"atoms": ["N", "N", "N", "C", "C", "C", "C", "C", "H", "H", "H", "H", "H", "H", "H"],
 "positions": [[-1.382, -2.108, -4.157], [-0.749, -1.729, -3.294], [0.055, -1.376, -2.427], [-0.5, -0.667, -1.334], [0.285, -0.236, -0.346], [-0.21, 0.501, 0.824], [0.447, 0.271, 2.163], [0.664, 1.566, 1.44], [-1.57, -0.497, -1.342], [1.349, -0.44, -0.401], [-1.275, 0.689, 0.839], [-0.374, 0.276, 3.3], [1.264, -0.434, 2.191], [1.628, 1.735, 0.984], [0.179, 2.451, 1.823]],
 "forces": [[0.005, 0.005, 0.019], [-0.009, -0.004, -0.025], [-0.006, 0.012, 0.013], [0.012, -0.02, -0.019], [0.049, -0.032, 0.034], [-0.134, -0.032, 0.129], [-2.542, 0.196, 3.233], [-0.116, 0.007, 0.211], [-0.014, 0.001, 0.0], [-0.015, -0.001, -0.008], [0.004, 0.017, -0.015], [2.804, -0.062, -3.804], [-0.095, -0.066, 0.248], [0.051, -0.012, 0.024], [0.007, -0.009, -0.041]]}